Bond dissociation enthalpies (calculated, gas phase, 298.15 K, some bonds left out, ±0.5 kcal/mol):

**COCCC(=O)OC(=O)COC(F)(F)F**

| bond | radicals formed | bond dissociation enthalpy (kcal/mol) |
| --- | --- | --- |
| C-C | [CH2]OC + [CH2]C(=O)OC(=O)COC(F)(F)F | 83.8 |
| C-O | [CH3] + [O]CCC(=O)OC(=O)COC(F)(F)F | 85.9 |
| C-C | COCCC(=O)O[C]=O + [CH2]OC(F)(F)F | 87.1 |
| C-O | C[O] + [CH2]CC(=O)OC(=O)COC(F)(F)F | 87.2 |
| C-O | [CH2]C(=O)OC(=O)CCOC + [O]C(F)(F)F | 90.0 |
| C-O | COCCC([O])=O + O=[C]COC(F)(F)F | 91.1 |
| C-H | COCCC(=O)OC(=O)[CH]OC(F)(F)F + [H] | 92.7 |
| C-C | [CH2]COC + O=[C]OC(=O)COC(F)(F)F | 93.6 |
| C-O | COCC[C]=O + [O]C(=O)COC(F)(F)F | 93.7 |
| C-H | CO[CH]CC(=O)OC(=O)COC(F)(F)F + [H] | 96.0 |
| C-H | COC[CH]C(=O)OC(=O)COC(F)(F)F + [H] | 96.7 |
| C-H | [CH2]OCCC(=O)OC(=O)COC(F)(F)F + [H] | 97.2 |
| C-O | COCCC(=O)OC(=O)C[O] + F[C](F)F | 103.4 |
| C-F | COCCC(=O)OC(=O)CO[C](F)F + [F] | 127.9 |

**C=C(C)C1=CCC1**

| bond | radicals formed | bond dissociation enthalpy (kcal/mol) |
| --- | --- | --- |
| C-H | C=C(C)C1=C[CH]C1 + [H] | 86.0 |
| C-H | [CH2]C(=C)C1=CCC1 + [H] | 90.3 |
| C-H | C=C(C)C1=CC[CH]1 + [H] | 93.3 |
| C-C | C=[C]C1=CCC1 + [CH3] | 100.2 |
| C-H | C=C(C)C1=[C]CC1 + [H] | 111.6 |
| C-H | [CH]=C(C)C1=CCC1 + [H] | 112.8 |
| C-C | C=[C]C + [C]1=CCC1 | 116.9 |

**Cc1cc([Si](C)(C)C)on1**

| bond | radicals formed | bond dissociation enthalpy (kcal/mol) |
| --- | --- | --- |
| C-Si | Cc1cc([Si](C)C)on1 + [CH3] | 92.2 |
| C-H | [CH2]c1cc([Si](C)(C)C)on1 + [H] | 93.3 |
| C-H | [CH2][Si](C)(C)c1cc(C)no1 + [H] | 101.5 |
| C-C | [CH3] + C[Si](C)(C)c1c[c]no1 | 109.5 |
| C-Si | Cc1c[c]on1 + C[Si](C)C | 111.8 |